**Conformers, calculated (isolated molecules, atoms numbered as in the SMILES, hydrogens last, machine-learned potential, ±0.004 eV)**

CC(=O)OCOC(=S)CP(C)C:

| conformer | shape | ΔE (eV) |
| --- | --- | --- |
| 1 | C1-C2-O4-C5 -179°; C2-O4-C5-O6 82°; O4-C5-O6-C7 179°; C5-O6-C7-S8 -1°; O6-C7-C9-P10 -87° | 0.000 |
| 2 | C1-C2-O4-C5 -178°; C2-O4-C5-O6 83°; O4-C5-O6-C7 -178°; C5-O6-C7-S8 -1°; O6-C7-C9-P10 -87° | 0.000 |
| 3 | C1-C2-O4-C5 179°; C2-O4-C5-O6 -82°; O4-C5-O6-C7 -80°; C5-O6-C7-S8 -1°; O6-C7-C9-P10 -83° | 0.028 |
| 4 | C1-C2-O4-C5 178°; C2-O4-C5-O6 -82°; O4-C5-O6-C7 -176°; C5-O6-C7-S8 0°; O6-C7-C9-P10 -89° | 0.032 |
| 5 | C1-C2-O4-C5 -179°; C2-O4-C5-O6 80°; O4-C5-O6-C7 179°; C5-O6-C7-S8 -2°; O6-C7-C9-P10 -93° | 0.061 |

CC(=O)OCOC(=S)Cc1ccccc1:

| conformer | shape | ΔE (eV) |
| --- | --- | --- |
| 1 | C1-C2-O4-C5 171°; C2-O4-C5-O6 -75°; O4-C5-O6-C7 -75°; C5-O6-C7-S8 -15°; O6-C7-C9-C10 -78° | 0.000 |
| 2 | C1-C2-O4-C5 180°; C2-O4-C5-O6 -81°; O4-C5-O6-C7 -178°; C5-O6-C7-S8 0°; O6-C7-C9-C10 -76° | 0.060 |
| 3 | C1-C2-O4-C5 179°; C2-O4-C5-O6 -81°; O4-C5-O6-C7 -179°; C5-O6-C7-S8 0°; O6-C7-C9-C10 -79° | 0.060 |
| 4 | C1-C2-O4-C5 -180°; C2-O4-C5-O6 78°; O4-C5-O6-C7 176°; C5-O6-C7-S8 -5°; O6-C7-C9-C10 -90° | 0.060 |
| 5 | C1-C2-O4-C5 -178°; C2-O4-C5-O6 81°; O4-C5-O6-C7 -174°; C5-O6-C7-S8 -5°; O6-C7-C9-C10 -67° | 0.071 |

CC(=S)OCBr:

| conformer | shape | ΔE (eV) |
| --- | --- | --- |
| 1 | C1-C2-O4-C5 177°; C2-O4-C5-Br6 -83° | 0.000 |
| 2 | C1-C2-O4-C5 180°; C2-O4-C5-Br6 180° | 0.056 |
| 3 | C1-C2-O4-C5 -7°; C2-O4-C5-Br6 -81° | 0.289 |

CC(=S)OCC#N:

| conformer | shape | ΔE (eV) |
| --- | --- | --- |
| 1 | C1-C2-O4-C5 -180°; C2-O4-C5-C6 179° | 0.000 |
| 2 | C1-C2-O4-C5 -178°; C2-O4-C5-C6 77° | 0.009 |

CC(=S)OCC(C)C:

| conformer | shape | ΔE (eV) |
| --- | --- | --- |
| 1 | C1-C2-O4-C5 -179°; C2-O4-C5-C6 -176°; O4-C5-C6-C7 63° | 0.000 |
| 2 | C1-C2-O4-C5 -180°; C2-O4-C5-C6 179°; O4-C5-C6-C7 -63° | 0.011 |
| 3 | C1-C2-O4-C5 -179°; C2-O4-C5-C6 -85°; O4-C5-C6-C7 178° | 0.017 |
| 4 | C1-C2-O4-C5 0°; C2-O4-C5-C6 178°; O4-C5-C6-C7 -62° | 0.312 |

CC(=S)OCC(N)=O:

| conformer | shape | ΔE (eV) |
| --- | --- | --- |
| 1 | C1-C2-O4-C5 -179°; C2-O4-C5-C6 -179°; O4-C5-C6-N7 0°; C5-C6-N7-H14 -1° | 0.000 |
| 2 | C1-C2-O4-C5 -176°; C2-O4-C5-C6 -84°; O4-C5-C6-N7 -14°; C5-C6-N7-H14 176° | 0.035 |
| 3 | C1-C2-O4-C5 -176°; C2-O4-C5-C6 71°; O4-C5-C6-N7 -157°; C5-C6-N7-H14 29° | 0.056 |
| 4 | C1-C2-O4-C5 180°; C2-O4-C5-C6 175°; O4-C5-C6-N7 175°; C5-C6-N7-H14 -6° | 0.147 |
| 5 | C1-C2-O4-C5 -2°; C2-O4-C5-C6 179°; O4-C5-C6-N7 -1°; C5-C6-N7-H14 -180° | 0.261 |